Reaction enthalpies from bond strengths, calculated (gas phase, 298.15 K, bond dissociation enthalpies in kcal/mol, ±0.5 kcal/mol):

CC(C)c1ncc[nH]1 + Br → CC(C)c1nc(Br)c[nH]1 + [H][H]
Broken: C-H in CC(C)c1ncc[nH]1 117.3, Br-H in Br 87.2
Formed: C-Br in CC(C)c1nc(Br)c[nH]1 85.3, H-H in [H][H] 104.1
ΔH = 204.5 - 189.4 = 15.1 kcal/mol